## Heats of reaction, computed (isolated molecules, 298.15 K, machine-learned potential, ±0.5 kcal/mol)

reaction	heat of reaction (kcal/mol)	ΔG (kcal/mol)
CN=C(C)Br + chlorine, ClCl = CN=C(Br)CCl + hydrogen chloride, Cl	-23.8	-23.4
CN=C(C)Br + hydrogen, [H][H] = CNC(C)Br	-21.5	-12.0
CN=C(C)Br + chlorine, ClCl = CC(Br)=NCCl + hydrogen chloride, Cl	-26.7	-25.5
CN=C(C)Br + hydrogen chloride, Cl = CN=C(C)Cl + hydrogen bromide, Br	1.6	1.6
CN=C(C)Br + methane, C = ethane, CC + CN=CBr	9.4	8.7
CN=C(C)C(=O)OC + chlorine, ClCl = COC(=O)C(C)=NCCl + hydrogen chloride, Cl	-28.0	-26.8
CN=C(C)C(=O)OC + hydrogen, [H][H] = CNC(C)C(=O)OC	-24.3	-14.8
CN=C(C)C(=O)OC + methane, C = CC=NC + methyl acetate, COC(C)=O	-0.5	-2.6
CN=C(C)C(=O)OC + methane, C = ethane, CC + CN=CC(=O)OC	5.7	5.4
CN=C(C)C(=O)OC + chlorine, ClCl = CN=C(C)C(=O)OCCl + hydrogen chloride, Cl	-27.3	-26.2
CN=C(C)C(=O)OC + water, O = CN=C(C)C(=O)O + methanol, CO	0.3	-0.6
CN=C(C)C(C)(C)C + methane, C = isobutane, CC(C)C + CN=C(C)C	3.3	0.9
CN=C(C)C(C)(C)C + hydrogen, [H][H] = CNC(C)C(C)(C)C	-18.5	-9.0
CN=C(C)C(C)(C)C + methane, C = ethane, CC + CN=CC(C)(C)C	3.5	2.7
CN=C(C)C(C)(C)C + chlorine, ClCl = CN=C(C)C(C)(C)CCl + hydrogen chloride, Cl	-29.2	-28.7
CN=C(C)C(C)(C)C + chlorine, ClCl = CN=C(CCl)C(C)(C)C + hydrogen chloride, Cl	-25.4	-24.6
CN=C(C)C(F)(F)F + chlorine, ClCl = CN=C(CCl)C(F)(F)F + hydrogen chloride, Cl	-22.8	-21.3
CN=C(C)C(F)(F)F + methane, C = ethane, CC + CN=CC(F)(F)F	6.4	6.1
CN=C(C)C(F)(F)F + hydrogen, [H][H] = CNC(C)C(F)(F)F	-24.9	-15.1
CN=C(C)C(F)(F)F + methane, C = CN=C(C)C + fluoroform, FC(F)F	2.7	1.2
CN=C(C)C(F)(F)F + chlorine, ClCl = CC(=NCCl)C(F)(F)F + hydrogen chloride, Cl	-26.9	-26.0
CN=C(C)C(N)=O + methane, C = acetamide, CC(N)=O + CC=NC	6.6	4.0
CN=C(C)C(N)=O + chlorine, ClCl = CC(=NCCl)C(N)=O + hydrogen chloride, Cl	-27.4	-26.5
CN=C(C)C(N)=O + hydrogen, [H][H] = CNC(C)C(N)=O	-19.6	-9.9
CN=C(C)C(N)=O + chlorine, ClCl = CN=C(CCl)C(N)=O + hydrogen chloride, Cl	-24.9	-23.8
CN=C(C)C(N)=O + water, O = CN=C(C)C(=O)O + ammonia, N	2.8	3.3
CN=C(C)C1CC1 + chlorine, ClCl = CC(=NCCl)C1CC1 + hydrogen chloride, Cl	-28.9	-27.2
CN=C(C)C1CC1 + hydrogen, [H][H] = CNC(C)C1CC1	-19.3	-9.5
CN=C(C)C1CC1 + hydrogen, [H][H] = CN=C(C)C(C)C	-36.3	-27.9
CN=C(C)C1CC1 + methane, C = ethane, CC + CN=CC1CC1	4.5	4.5
CN=C(C)C1CC1 + chlorine, ClCl = CN=C(CCl)C1CC1 + hydrogen chloride, Cl	-25.6	-24.0
CN=C(C)C1CC1 + hydrogen, [H][H] = CCCC(C)=NC	-35.4	-27.6
CN=C(C)C1CCC1 + chlorine, ClCl = CN=C(C)C1CCC1Cl + hydrogen chloride, Cl	-33.0	-32.3
CN=C(C)C1CCC1 + methane, C = ethane, CC + CN=CC1CCC1	5.2	5.1
CN=C(C)C1CCC1 + hydrogen, [H][H] = CNC(C)C1CCC1	-19.1	-9.1
CN=C(C)C1CCC1 + hydrogen, [H][H] = CCCCC(C)=NC	-33.5	-25.8
CN=C(C)C1CCC1 + methane, C = methylcyclobutane, CC1CCC1 + CC=NC	4.8	3.7
CN=C(C)C1CCC1 + hydrogen, [H][H] = CCC(C)C(C)=NC	-34.8	-27.2
CN=C(C)C1CCC1 + chlorine, ClCl = CN=C(C)C1CC(Cl)C1 + hydrogen chloride, Cl	-32.3	-31.7
CN=C(C)C=O + chlorine, ClCl = CC(C=O)=NCCl + hydrogen chloride, Cl	-27.0	-26.4
CN=C(C)C=O + hydrogen, [H][H] = CN=C(C)CO	-19.3	-10.5
CN=C(C)C=O + water, O = CN=C(C)C(O)O	-7.0	4.2
CN=C(C)C=O + methylamine, CN = CN=CC(C)=NC + water, O	-6.4	-5.1
CN=C(C)C=O + hydrogen cyanide, C#N = CN=C(C)C(O)C#N	-14.3	-3.4
CN=C(C)C=O + hydrogen peroxide, OO = CN=C(C)C(=O)O + water, O	-87.9	-86.4
CN=C(C)C=O + chlorine, ClCl = CN=C(C=O)CCl + hydrogen chloride, Cl	-24.5	-23.6
CN=C(C)C=O + methanol, CO = CN=C(C)C(O)OC	-12.2	0.4